Reaction thermochemistry (computed, gas phase, 298.15 K, ±3 kJ/mol)

reaction	type	heat of reaction (kJ/mol)	ΔG (kJ/mol)
COc1[nH]nc(F)c1[N+](=O)[O-] + O (water) → COc1cc(F)n[nH]1 + O[N+](=O)[O-] (nitric acid)	reverse of the nitration of the aromatic ring with nitric acid	89	84
COc1[nH]nc(F)c1Cl + Cl (hydrogen chloride) → COc1cc(F)n[nH]1 + ClCl (chlorine)	reverse of the chlorination of the aromatic ring	91	90
Fc1cc(OCCl)[nH]n1 + Cl (hydrogen chloride) → COc1cc(F)n[nH]1 + ClCl (chlorine)	reverse of the chlorination of a saturated carbon	119	117